# Electron affinities of radicals (computed, gas phase, 298.15 K, ±0.5 kcal/mol)

radical,anion,electron affinity (kcal/mol)
[C]#CCCN(C)C=O,[C-]#CCCN(C)C=O,74.2
C=C(C)CN(C=O)C[NH],C=C(C)CN(C=O)C[NH-],38.3